# Computed bonds broken and formed (gas phase, 298.15 K, bond dissociation enthalpies in kcal/mol, from a machine-learned potential, ±0.6 kcal/mol)

COC(=O)c1cc[nH]c1 + Cl (hydrogen chloride) -> CCl (chloromethane) + O=C(O)c1cc[nH]c1
Broken: C-O in COC(=O)c1cc[nH]c1 87.1, Cl-H in Cl (hydrogen chloride) 103.0
Formed: C-Cl in CCl (chloromethane) 83.6, O-H in O=C(O)c1cc[nH]c1 109.3
ΔH = 190.1 - 192.9 = -2.8 kcal/mol

COC(=O)c1ccc(C(=O)C2CC(Cl)(OC(C)Br)CN2)cc1 + N (ammonia) -> CN (methylamine) + CC(Br)OC1(Cl)CNC(C(=O)c2ccc(C(=O)O)cc2)C1
Broken: C-O in COC(=O)c1ccc(C(=O)C2CC(Cl)(OC(C)Br)CN2)cc1 88.7, N-H in N (ammonia) 107.2
Formed: C-N in CN (methylamine) 84.2, O-H in CC(Br)OC1(Cl)CNC(C(=O)c2ccc(C(=O)O)cc2)C1 109.9
ΔH = 195.9 - 194.1 = 1.8 kcal/mol